Computed bonds broken and formed (isolated molecules, 298.15 K, bond dissociation enthalpies in kJ/mol, from a machine-learned potential, ±2 kJ/mol)

CC(C)(C)c1cccc(C#N)n1 + OO -> N#Cc1cccc(O)n1 + CC(C)(C)O: ΔH -269.3 kJ/mol
  broken: C-C in CC(C)(C)c1cccc(C#N)n1 408.4, O-O in OO 209.5
  formed: C-O in N#Cc1cccc(O)n1 485.1, C-O in CC(C)(C)O 402.1